A distorted molecule, calculated positions (Å), relaxed positions (Å), forces (kcal/mol/Å, ±0.2) and work on the way back, half of force times distance (kcal/mol). Atoms in the order of the SMILES, hydrogens last

# C=CCCOCOCC(F)F

23
positions, relaxed positions, forces, work
C -1.606 2.477 0.350 -1.606 2.477 0.350 5.9 -57.9 48.3 0.0
C -1.689 1.159 0.815 -1.724 1.196 0.695 -59.7 98.6 -219.3 16.0
C -2.235 0.120 -0.211 -2.235 0.120 -0.211 12.8 0.7 36.3 0.0
C -1.230 -0.996 -0.416 -1.230 -0.996 -0.416 -2.6 -2.1 -1.5 0.0
O -0.139 -0.482 -1.173 -0.139 -0.482 -1.173 0.9 -0.1 -0.4 0.0
C 0.867 -1.424 -1.378 0.867 -1.424 -1.378 0.1 0.8 0.4 0.0
O 1.591 -1.731 -0.217 1.591 -1.731 -0.217 -0.2 -0.5 0.1 0.0
C 2.455 -0.707 0.217 2.455 -0.707 0.217 0.2 0.4 -0.3 0.0
C 1.756 0.379 1.007 1.756 0.379 1.007 0.1 0.2 -1.1 0.0
F 2.714 1.225 1.476 2.714 1.225 1.476 0.2 0.0 0.3 0.0
F 1.133 -0.166 2.085 1.133 -0.166 2.085 -0.4 -0.1 0.5 0.0
H -1.884 2.818 -0.639 -1.884 2.818 -0.639 -0.8 -8.4 1.4 0.0
H -1.234 3.215 1.046 -1.234 3.215 1.046 0.2 5.5 -2.1 0.0
H -1.429 0.885 1.692 -1.429 0.885 1.692 40.1 -41.1 135.0 0.0
H -2.508 0.539 -1.180 -2.508 0.539 -1.180 3.3 7.3 5.4 0.0
H -3.134 -0.327 0.222 -3.134 -0.327 0.222 -0.7 -1.8 -1.9 0.0
H -1.685 -1.827 -0.965 -1.685 -1.827 -0.965 1.0 -0.8 -0.6 0.0
H -0.870 -1.373 0.545 -0.870 -1.373 0.545 -0.2 -0.3 -0.6 0.0
H 1.527 -0.998 -2.136 1.527 -0.998 -2.136 0.1 0.1 -0.1 0.0
H 0.451 -2.375 -1.713 0.451 -2.375 -1.713 -0.3 -0.3 -0.1 0.0
H 3.193 -1.164 0.872 3.193 -1.164 0.872 0.2 -0.2 0.1 0.0
H 2.967 -0.238 -0.630 2.967 -0.238 -0.630 0.0 0.0 0.3 0.0
H 1.023 0.952 0.447 1.023 0.952 0.447 0.1 -0.1 0.0 0.0

Sum of the work: 16.0 kcal/mol. Energy above the relaxed shape: 14.9 kcal/mol